# Geometry and vibrations, computed (isolated molecules, Å, at the energy minimum)

## CC/C(C)=C/F, C5H9F

Vibrational wavenumbers, cm⁻¹: 67, 138, 190, 230, 275, 356, 382, 488, 590, 790, 818, 839, 965, 1026, 1049, 1084, 1106, 1165, 1254, 1294, 1370, 1376, 1414, 1426, 1486, 1496, 1500, 1511, 1516, 1742, 3026, 3037, 3043, 3074, 3096, 3121, 3123, 3149, 3217
Zero-point energy: 81.2 kcal/mol
Entropy at 298.15 K (vibrations below 60 cm^-1 counted as 60): 350.1 J/(mol K)
Rotational constants (GHz): 6.585, 2.058, 1.744

15
C5H9F
H 1.260 1.511 0.218
H -1.533 -1.157 -0.113
H -1.035 1.869 -0.087
C 0.912 -1.544 -0.575
H -1.228 -0.201 1.325
C 0.477 -0.481 0.090
H 2.447 0.247 0.539
F 2.226 -1.782 -0.772
H 1.217 0.646 1.745
C 1.409 0.534 0.677
H 0.288 -2.310 -1.012
H -1.330 0.899 -1.528
C -1.519 0.967 -0.458
C -1.002 -0.279 0.258
H -2.591 1.081 -0.307

## CC/C(C)=C\F, C5H9F

Vibrational wavenumbers, cm⁻¹: 39, 189, 203, 240, 273, 314, 370, 548, 587, 777, 807, 832, 988, 1019, 1050, 1084, 1107, 1163, 1250, 1314, 1345, 1395, 1413, 1424, 1485, 1497, 1504, 1510, 1516, 1741, 3033, 3036, 3043, 3096, 3102, 3122, 3122, 3125, 3217
Zero-point energy: 81.3 kcal/mol
Entropy at 298.15 K (vibrations below 60 cm^-1 counted as 60): 348.5 J/(mol K)
Rotational constants (GHz): 4.335, 2.756, 1.866

15
C5H9F
H 2.750 -0.334 -0.501
H -0.833 1.953 0.835
C 0.665 0.174 -0.807
H 1.908 0.107 0.981
H -2.581 -0.919 -0.107
H 0.630 -0.322 -1.775
H -0.232 0.674 1.879
H 1.616 -1.466 0.239
F -1.430 -1.576 -1.635
H -1.943 0.731 1.462
C 1.802 -0.413 0.029
C -0.668 0.050 -0.130
C -0.938 0.895 1.079
C -1.608 -0.786 -0.556
H 0.862 1.233 -0.993

## Cc1cc(C(F)(F)F)ccc1[N+](=O)[O-], C8H6F3NO2

Vibrational wavenumbers, cm⁻¹: 6, 53, 70, 149, 162, 204, 229, 252, 267, 333, 353, 424, 449, 465, 513, 544, 573, 597, 637, 691, 716, 755, 778, 843, 864, 914, 920, 988, 1027, 1066, 1100, 1120, 1179, 1187, 1213, 1224, 1299, 1336, 1362, 1392, 1427, 1444, 1490, 1497, 1531, 1588, 1645, 1670, 3059, 3136, 3143, 3202, 3218, 3233
Zero-point energy: 85.1 kcal/mol
Entropy at 298.15 K (vibrations below 60 cm^-1 counted as 60): 456.0 J/(mol K)
Rotational constants (GHz): 1.631, 0.368, 0.321

20
C8H6F3NO2
O 0.336 3.605 0.125
H -0.272 -1.812 -1.090
H -0.761 -0.422 -2.847
O -1.311 2.965 -1.131
H -1.973 0.729 -2.265
C -0.381 0.313 -0.890
H 0.598 2.003 1.905
F 1.977 -2.934 0.973
C 0.653 -0.142 1.710
C 0.715 -2.604 1.278
F 0.579 -2.757 2.598
N -0.382 2.747 -0.367
C -0.118 1.351 0.006
H 1.040 -0.323 2.701
F -0.078 -3.500 0.684
C 0.398 -1.201 0.846
C -0.096 -0.974 -0.431
C -0.911 0.495 -2.282
H -0.415 1.312 -2.800
C 0.403 1.148 1.277

## N/C=C\C[C@@H]1CO1, C5H9NO

Vibrational wavenumbers, cm⁻¹: 80, 138, 198, 235, 364, 384, 434, 552, 648, 679, 720, 785, 863, 911, 956, 965, 1004, 1100, 1101, 1117, 1160, 1174, 1204, 1278, 1287, 1323, 1335, 1437, 1450, 1475, 1532, 1675, 1717, 3019, 3080, 3114, 3141, 3181, 3208, 3209, 3540, 3672
Zero-point energy: 86.4 kcal/mol
Entropy at 298.15 K (vibrations below 60 cm^-1 counted as 60): 350.3 J/(mol K)
Rotational constants (GHz): 4.991, 1.913, 1.517

16
C5H9NO
H 2.707 -1.835 -0.520
C -0.665 -0.828 -0.244
H 0.912 -0.610 -1.776
H 0.420 1.163 1.197
C -1.276 1.563 0.157
H -2.158 0.424 -1.342
C -1.429 0.432 -0.545
H -1.161 -1.682 -0.707
C 1.819 -1.505 0.003
H -1.894 2.422 -0.067
O 1.687 -0.082 0.115
N -0.418 1.724 1.237
H -0.220 2.680 1.472
H 1.564 -2.054 0.901
C 0.762 -0.802 -0.719
H -0.652 -1.010 0.835

## ON[C@@H]1Cc2nonc2CCO1, C6H9N3O3

Vibrational wavenumbers, cm⁻¹: 68, 108, 161, 187, 245, 266, 318, 344, 383, 388, 499, 512, 538, 608, 638, 641, 726, 771, 830, 882, 901, 921, 930, 967, 1003, 1039, 1077, 1091, 1101, 1137, 1206, 1226, 1240, 1254, 1298, 1300, 1371, 1386, 1400, 1415, 1420, 1446, 1472, 1476, 1500, 1510, 1536, 1625, 3022, 3041, 3053, 3056, 3109, 3115, 3129, 3455, 3703
Zero-point energy: 104.4 kcal/mol
Entropy at 298.15 K (vibrations below 60 cm^-1 counted as 60): 407.4 J/(mol K)
Rotational constants (GHz): 2.034, 0.631, 0.507

21
C6H9N3O3
O 1.262 3.362 0.025
N -0.016 3.117 -0.399
H -0.405 -3.186 -0.460
H 0.579 -0.193 1.991
N 1.812 2.246 0.593
H -2.299 -0.595 -1.313
H 2.177 -0.200 1.234
O 0.531 -3.399 -0.334
C 0.621 -1.109 0.067
H 0.574 -2.566 1.446
N 1.017 -2.398 0.545
H 1.064 -0.968 -0.923
C 0.892 1.325 0.539
H -2.154 1.099 0.496
C -1.555 1.205 -0.410
O -0.803 -1.089 -0.059
H -0.692 -0.124 -1.884
C 1.114 -0.057 1.049
C -1.342 -0.179 -1.006
C -0.265 1.876 -0.089
H -2.111 1.831 -1.107

## COC(=O)[C@@H]1C[C@@H]1/C=C/[C@@H]1CO1, C9H12O3

Vibrational wavenumbers, cm⁻¹: 28, 48, 76, 103, 137, 143, 167, 198, 236, 312, 315, 355, 401, 442, 508, 576, 678, 769, 813, 833, 846, 860, 873, 890, 940, 990, 1003, 1004, 1039, 1056, 1083, 1116, 1118, 1133, 1162, 1180, 1186, 1188, 1215, 1231, 1242, 1285, 1294, 1331, 1414, 1432, 1443, 1481, 1495, 1497, 1508, 1532, 1720, 1781, 3066, 3114, 3125, 3149, 3150, 3150, 3170, 3181, 3185, 3208, 3210, 3249
Zero-point energy: 123.9 kcal/mol
Entropy at 298.15 K (vibrations below 60 cm^-1 counted as 60): 463.0 J/(mol K)
Rotational constants (GHz): 1.357, 0.519, 0.418

24
C9H12O3
H -0.392 -3.023 1.945
H 1.221 0.028 0.349
C 2.518 0.117 -2.025
C 0.949 -0.774 -0.326
H -2.204 -1.794 0.704
O -0.601 0.903 1.659
C 1.513 -0.850 -1.533
H 1.673 1.883 -1.020
H -2.819 2.225 2.135
H 1.246 -1.655 -2.209
C -0.048 -1.740 0.163
H 3.386 2.108 -1.647
C -0.187 -2.013 1.628
H 3.482 -0.296 -2.305
C -1.449 0.174 1.202
O 2.051 1.103 -2.961
H -0.248 -2.568 -0.503
H 0.428 -1.419 2.288
H -2.195 2.581 0.516
C -1.289 -1.271 0.930
O -2.677 0.591 0.862
C -2.910 1.987 1.079
H -3.920 2.170 0.730
C 2.471 1.531 -1.662